# Reaction thermochemistry (computed, gas phase, 298.15 K, from a machine-learned potential, ±0.6 kcal/mol)

| reaction | ΔH (kcal/mol) |
| --- | --- |
| NS(=O)(=O)CC(=O)O → CS(N)(=O)=O + O=C=O | -10.8 |
| NS(=O)(=O)CC(=O)O + ClCl → NS(=O)(=O)C(Cl)C(=O)O + Cl | -22.6 |
| NS(=O)(=O)CC(=O)O + C → CC(=O)O + CS(N)(=O)=O | -1.7 |
| NS(=O)(=O)CC(=O)O + CN → CNC(=O)CS(N)(=O)=O + O | -9.9 |
| NS(=O)(=O)CC(=O)O + CO → COC(=O)CS(N)(=O)=O + O | -5.9 |
| NS(=O)(=O)CC(=O)O + C → CCS(N)(=O)=O + O=CO | 4.7 |
| NS(=O)(=O)CC(F)(F)F + C → CC(F)(F)F + CS(N)(=O)=O | -6.2 |
| NS(=O)(=O)CC(F)(F)F + C → CCS(N)(=O)=O + FC(F)F | 1.0 |
| NS(=O)(=O)CC(F)(F)F + ClCl → NS(=O)(=O)C(Cl)C(F)(F)F + Cl | -20.4 |
| NS(=O)(=O)CC(F)F + C → CC(F)F + CS(N)(=O)=O | -2.0 |
| NS(=O)(=O)CC(F)F + ClCl → NS(=O)(=O)CC(F)(F)Cl + Cl | -26.2 |
| NS(=O)(=O)CC(F)F + ClCl → NS(=O)(=O)C(Cl)C(F)F + Cl | -23.1 |
| NS(=O)(=O)CC(F)F + C → CCS(N)(=O)=O + FCF | 4.5 |
| NS(=O)(=O)CC1CO1 + ClCl → NS(=O)(=O)C(Cl)C1CO1 + Cl | -23.9 |
| NS(=O)(=O)CC1CO1 + C → CC1CO1 + CS(N)(=O)=O | 2.1 |
| NS(=O)(=O)CC1CO1 + O → NS(=O)(=O)CC(O)CO | -24.6 |
| NS(=O)(=O)CC1CO1 + ClCl → NS(=O)(=O)CC1OC1Cl + Cl | -29.3 |